## Bond lengths and angles, computed (isolated molecules, atoms numbered as in the SMILES, hydrogens last)

### O=S(=O)(Nc1nnon1)[C@H]1CCC[C@H]2NCOC[C@H]21

bond: length (Å)
- O1=S2: 1.426
- S2=O3: 1.423
- S2-N4: 1.678
- N4-C5: 1.371
- C5:N6: 1.379
- N6:N7: 1.257
- N7:O8: 1.375
- O8:N9: 1.367
- S2-C10: 1.778
- C10-C11: 1.525
- C11-C12: 1.525
- C12-C13: 1.524
- C13-C14: 1.532
- C14-N15: 1.460
- N15-C16: 1.450
- C16-O17: 1.402
- O17-C18: 1.416
- C18-C19: 1.529
- N9:C5: 1.300
- C19-C10: 1.535
- C19-C14: 1.538
- N4-H20: 1.010
- C10-H21: 1.095
- C11-H22: 1.091
- C11-H23: 1.090
- C12-H24: 1.094
- C12-H25: 1.090
- C13-H26: 1.092
- C13-H27: 1.092
- C14-H28: 1.094
- N15-H29: 1.012
- C16-H30: 1.087
- C16-H31: 1.102
- C18-H32: 1.087
- C18-H33: 1.096
- C19-H34: 1.090

angle: value (degrees)
- O1-S2-O3: 121.4
- O1-S2-N4: 102.9
- O1-S2-C10: 111.1
- O3-S2-N4: 109.1
- O3-S2-C10: 108.7
- N4-S2-C10: 101.7
- S2-N4-C5: 123.0
- N4-C5-N6: 121.5
- N4-C5-N9: 126.0
- N6-C5-N9: 112.4
- C5-N6-N7: 106.6
- N6-N7-O8: 108.6
- N7-O8-N9: 109.1
- O8-N9-C5: 103.2

### O=S(=O)(Nc1nnon1)[C@H]1CCC[C@H]2NCOC[C@@H]21

bond: length (Å)
- O1=S2: 1.427
- S2=O3: 1.422
- S2-N4: 1.688
- N4-C5: 1.381
- C5:N6: 1.381
- N6:N7: 1.257
- N7:O8: 1.375
- O8:N9: 1.366
- S2-C10: 1.790
- C10-C11: 1.536
- C11-C12: 1.524
- C12-C13: 1.521
- C13-C14: 1.515
- C14-N15: 1.457
- N15-C16: 1.436
- C16-O17: 1.417
- O17-C18: 1.414
- C18-C19: 1.528
- N9:C5: 1.299
- C19-C10: 1.530
- C19-C14: 1.541
- N4-H20: 1.012
- C10-H21: 1.095
- C11-H22: 1.093
- C11-H23: 1.087
- C12-H24: 1.090
- C12-H25: 1.094
- C13-H26: 1.090
- C13-H27: 1.095
- C14-H28: 1.099
- N15-H29: 1.014
- C16-H30: 1.086
- C16-H31: 1.096
- C18-H32: 1.085
- C18-H33: 1.100
- C19-H34: 1.094

angle: value (degrees)
- O1-S2-O3: 122.1
- O1-S2-N4: 104.1
- O1-S2-C10: 107.2
- O3-S2-N4: 107.7
- O3-S2-C10: 110.0
- N4-S2-C10: 104.2
- S2-N4-C5: 122.9
- N4-C5-N6: 119.7
- N4-C5-N9: 127.9
- N6-C5-N9: 112.3
- C5-N6-N7: 106.7
- N6-N7-O8: 108.4
- N7-O8-N9: 109.3
- O8-N9-C5: 103.2

### O=S(=O)(Nc1nnon1)[C@H]1CCC[C@@H]2NCOC[C@H]12

bond: length (Å)
- O1=S2: 1.427
- S2=O3: 1.423
- S2-N4: 1.682
- N4-C5: 1.376
- C5:N6: 1.380
- N6:N7: 1.257
- N7:O8: 1.375
- O8:N9: 1.367
- S2-C10: 1.781
- C10-C11: 1.536
- C11-C12: 1.521
- C12-C13: 1.529
- C13-C14: 1.535
- C14-N15: 1.465
- N15-C16: 1.436
- C16-O17: 1.421
- O17-C18: 1.417
- C18-C19: 1.529
- N9:C5: 1.299
- C19-C10: 1.546
- C19-C14: 1.540
- N4-H20: 1.010
- C10-H21: 1.091
- C11-H22: 1.088
- C11-H23: 1.093
- C12-H24: 1.090
- C12-H25: 1.089
- C13-H26: 1.090
- C13-H27: 1.091
- C14-H28: 1.094
- N15-H29: 1.013
- C16-H30: 1.086
- C16-H31: 1.096
- C18-H32: 1.086
- C18-H33: 1.097
- C19-H34: 1.094

angle: value (degrees)
- O1-S2-O3: 121.5
- O1-S2-N4: 103.7
- O1-S2-C10: 109.0
- O3-S2-N4: 107.9
- O3-S2-C10: 109.9
- N4-S2-C10: 103.1
- S2-N4-C5: 124.1
- N4-C5-N6: 120.3
- N4-C5-N9: 127.3
- N6-C5-N9: 112.3
- C5-N6-N7: 106.7
- N6-N7-O8: 108.5
- N7-O8-N9: 109.2
- O8-N9-C5: 103.2